**Enthalpies of isomers, calculated (gas phase, 298.15 K, from a machine-learned potential, ±0.2 kcal/mol)**

**C9H12N2O4**

isomer,ΔH relative to the lowest isomer listed (kcal/mol)
Nc1ccc(C[C@H](O)[C@@H](O)[N+](=O)[O-])cc1,0.0
Nc1ccc(C[C@H](O)[C@H](O)[N+](=O)[O-])cc1,0.2

**C7H15NO**

isomer,ΔH relative to the lowest isomer listed (kcal/mol)
CO[N@]1C[C@H]1C(C)(C)C,0.0
CO[N@]1C[C@@H]1C(C)(C)C,4.7